Conformers, calculated (isolated molecules, atoms numbered as in the SMILES, hydrogens last, ±0.4 kJ/mol)

F[N@@]1C[C@H]1S

conformer,shape,ΔE (kJ/mol)
1,C3-C4-S5-H9 24°,0.0
2,C3-C4-S5-H9 -109°,4.3

CS(=O)(=O)C[C@@](N)(C#N)CO

conformer,shape,ΔE (kJ/mol)
1,C1-S2-C5-C6 -86°; S2-C5-C6-N7 -68°; C5-C6-N7-H17 -172°; C5-C6-C10-O11 178°; C6-C10-O11-H21 75°; hydrogen bond N7-H···O4 2.16 Å,0.0
2,C1-S2-C5-C6 -62°; S2-C5-C6-N7 72°; C5-C6-N7-H17 68°; C5-C6-C10-O11 -49°; C6-C10-O11-H21 87°; hydrogen bond O11-H···O4 2.01 Å,4.9
3,C1-S2-C5-C6 169°; S2-C5-C6-N7 166°; C5-C6-N7-H17 163°; C5-C6-C10-O11 57°; C6-C10-O11-H21 -90°; hydrogen bond O11-H···O4 2.01 Å,5.4
4,C1-S2-C5-C6 -86°; S2-C5-C6-N7 -63°; C5-C6-N7-H17 -53°; C5-C6-C10-O11 -180°; C6-C10-O11-H21 -41°; hydrogen bond N7-H···O4 2.19 Å; hydrogen bond O11-H···N7 2.24 Å,8.1
5,C1-S2-C5-C6 -83°; S2-C5-C6-N7 -61°; C5-C6-N7-H17 -69°; C5-C6-C10-O11 61°; C6-C10-O11-H21 165°; hydrogen bond N7-H···O4 2.11 Å,8.4

COC(=C=O)CCCl

conformer,shape,ΔE (kJ/mol)
1,C1-O2-C3-C4 -101°; O2-C3-C6-C7 64°; C3-C6-C7-Cl8 -175°,0.0
2,C1-O2-C3-C4 4°; O2-C3-C6-C7 62°; C3-C6-C7-Cl8 66°,0.7
3,C1-O2-C3-C4 0°; O2-C3-C6-C7 -66°; C3-C6-C7-Cl8 176°,1.4
4,C1-O2-C3-C4 -75°; O2-C3-C6-C7 -67°; C3-C6-C7-Cl8 177°,4.1
5,C1-O2-C3-C4 -18°; O2-C3-C6-C7 -91°; C3-C6-C7-Cl8 61°,11.4

C#C[C@@H](N)C(=O)NCC=C

conformer,shape,ΔE (kJ/mol)
1,C2-C3-N4-H13 166°; C2-C3-C5-O6 -160°; C3-C5-N7-C8 177°; C5-N7-C8-C9 -134°; N7-C8-C9-C10 -120°,0.0
2,C2-C3-N4-H13 41°; C2-C3-C5-O6 43°; C3-C5-N7-C8 -173°; C5-N7-C8-C9 95°; N7-C8-C9-C10 121°,1.0
3,C2-C3-N4-H13 -40°; C2-C3-C5-O6 80°; C3-C5-N7-C8 173°; C5-N7-C8-C9 -97°; N7-C8-C9-C10 -121°,1.2
4,C2-C3-N4-H13 -157°; C2-C3-C5-O6 81°; C3-C5-N7-C8 180°; C5-N7-C8-C9 112°; N7-C8-C9-C10 121°,1.5
5,C2-C3-N4-H13 39°; C2-C3-C5-O6 39°; C3-C5-N7-C8 -180°; C5-N7-C8-C9 -104°; N7-C8-C9-C10 5°; hydrogen bond N7-H···N4 2.13 Å,1.7